**Isomers of C5H9NO2, computed (isolated molecules, 298.15 K, ±0.18 kcal/mol)**

| isomer | enthalpy above the lowest of these (kcal/mol) |
| --- | --- |
| N[C@@H]1CC[C@H]1C(=O)O | 0.0 |
| N[C@@H]1CC[C@@H]1C(=O)O | 0.2 |